Computed conformers (gas phase, atoms numbered as in the SMILES, hydrogens last, ±0.004 eV)

NCCC(=O)OCC=O

conformer: shape | relative energy (eV)
1: H10-N1-C2-C3 -53°; N1-C2-C3-C4 -56°; C2-C3-C4-O5 118°; C3-C4-O6-C7 174°; C4-O6-C7-C8 -75°; hydrogen bond N1-H···O9 2.29 Å | 0.000
2: H10-N1-C2-C3 70°; N1-C2-C3-C4 -68°; C2-C3-C4-O5 0°; C3-C4-O6-C7 -176°; C4-O6-C7-C8 74° | 0.022
3: H10-N1-C2-C3 57°; N1-C2-C3-C4 63°; C2-C3-C4-O5 9°; C3-C4-O6-C7 -173°; C4-O6-C7-C8 74° | 0.033
4: H10-N1-C2-C3 -60°; N1-C2-C3-C4 179°; C2-C3-C4-O5 -96°; C3-C4-O6-C7 -170°; C4-O6-C7-C8 74° | 0.091
5: H10-N1-C2-C3 -60°; N1-C2-C3-C4 179°; C2-C3-C4-O5 -2°; C3-C4-O6-C7 174°; C4-O6-C7-C8 -74° | 0.092

NCCC(=O)OCCO

1: H10-N1-C2-C3 -169°; N1-C2-C3-C4 -66°; C2-C3-C4-O5 -3°; C3-C4-O6-C7 179°; C4-O6-C7-C8 -179° | 0.000
2: H10-N1-C2-C3 -74°; N1-C2-C3-C4 66°; C2-C3-C4-O5 1°; C3-C4-O6-C7 179°; C4-O6-C7-C8 87° | 0.022
3: H10-N1-C2-C3 67°; N1-C2-C3-C4 55°; C2-C3-C4-O5 -126°; C3-C4-O6-C7 -173°; C4-O6-C7-C8 -74°; hydrogen bond O9-H···O5 1.90 Å | 0.052
4: H10-N1-C2-C3 61°; N1-C2-C3-C4 -64°; C2-C3-C4-O5 -7°; C3-C4-O6-C7 180°; C4-O6-C7-C8 88° | 0.053
5: H10-N1-C2-C3 170°; N1-C2-C3-C4 66°; C2-C3-C4-O5 1°; C3-C4-O6-C7 -179°; C4-O6-C7-C8 175° | 0.078

NCCC(=O)OCCl

1: H9-N1-C2-C3 168°; N1-C2-C3-C4 65°; C2-C3-C4-O5 4°; C3-C4-O6-C7 -177°; C4-O6-C7-Cl8 84° | 0.000
2: H9-N1-C2-C3 74°; N1-C2-C3-C4 65°; C2-C3-C4-O5 49°; C3-C4-O6-C7 -178°; C4-O6-C7-Cl8 86° | 0.061
3: H9-N1-C2-C3 68°; N1-C2-C3-C4 177°; C2-C3-C4-O5 -3°; C3-C4-O6-C7 -177°; C4-O6-C7-Cl8 86° | 0.070
4: H9-N1-C2-C3 74°; N1-C2-C3-C4 -66°; C2-C3-C4-O5 -1°; C3-C4-O6-C7 -180°; C4-O6-C7-Cl8 -178° | 0.078
5: H9-N1-C2-C3 178°; N1-C2-C3-C4 71°; C2-C3-C4-O5 82°; C3-C4-O6-C7 172°; C4-O6-C7-Cl8 -84° | 0.078

NCCC(=O)OCN

1: H9-N1-C2-C3 -61°; N1-C2-C3-C4 65°; C2-C3-C4-O5 5°; C3-C4-O6-C7 -179°; C4-O6-C7-N8 -72° | 0.000
2: H9-N1-C2-C3 -73°; N1-C2-C3-C4 66°; C2-C3-C4-O5 2°; C3-C4-O6-C7 180°; C4-O6-C7-N8 180° | 0.032
3: H9-N1-C2-C3 -57°; N1-C2-C3-C4 -64°; C2-C3-C4-O5 -8°; C3-C4-O6-C7 179°; C4-O6-C7-N8 180° | 0.064
4: H9-N1-C2-C3 -66°; N1-C2-C3-C4 -65°; C2-C3-C4-O5 79°; C3-C4-O6-C7 176°; C4-O6-C7-N8 -178° | 0.106
5: H9-N1-C2-C3 68°; N1-C2-C3-C4 178°; C2-C3-C4-O5 1°; C3-C4-O6-C7 180°; C4-O6-C7-N8 -179° | 0.110

NCCC(=O)OCO

1: H9-N1-C2-C3 169°; N1-C2-C3-C4 66°; C2-C3-C4-O5 1°; C3-C4-O6-C7 179°; C4-O6-C7-O8 67°; hydrogen bond O8-H···O5 2.20 Å | 0.000
2: H9-N1-C2-C3 61°; N1-C2-C3-C4 -64°; C2-C3-C4-O5 -8°; C3-C4-O6-C7 -179°; C4-O6-C7-O8 -68°; hydrogen bond O8-H···O5 2.22 Å | 0.032
3: H9-N1-C2-C3 -174°; N1-C2-C3-C4 55°; C2-C3-C4-O5 -127°; C3-C4-O6-C7 -177°; C4-O6-C7-O8 -69°; hydrogen bond O8-H···O5 2.19 Å | 0.058
4: H9-N1-C2-C3 173°; N1-C2-C3-C4 -180°; C2-C3-C4-O5 88°; C3-C4-O6-C7 178°; C4-O6-C7-O8 -67°; hydrogen bond O8-H···O5 2.19 Å | 0.100
5: H9-N1-C2-C3 173°; N1-C2-C3-C4 -179°; C2-C3-C4-O5 101°; C3-C4-O6-C7 177°; C4-O6-C7-O8 68°; hydrogen bond O8-H···O5 2.20 Å | 0.108

NCCC(=O)OCOc1ccccc1

1: H15-N1-C2-C3 168°; N1-C2-C3-C4 65°; C2-C3-C4-O5 6°; C3-C4-O6-C7 -176°; C4-O6-C7-O8 84° | 0.000
2: H15-N1-C2-C3 73°; N1-C2-C3-C4 -66°; C2-C3-C4-O5 -1°; C3-C4-O6-C7 -176°; C4-O6-C7-O8 81° | 0.007
3: H15-N1-C2-C3 72°; N1-C2-C3-C4 -67°; C2-C3-C4-O5 0°; C3-C4-O6-C7 -176°; C4-O6-C7-O8 82° | 0.007
4: H15-N1-C2-C3 177°; N1-C2-C3-C4 -54°; C2-C3-C4-O5 125°; C3-C4-O6-C7 174°; C4-O6-C7-O8 -172° | 0.032
5: H15-N1-C2-C3 176°; N1-C2-C3-C4 -55°; C2-C3-C4-O5 127°; C3-C4-O6-C7 -178°; C4-O6-C7-O8 85° | 0.075